A distorted molecule: computed positions (Å) and forces (kcal/mol/Å, ±0.2); atoms in the order of the SMILES, hydrogens last

**CN(C)/C(O)=C\C(=O)Cc1ccc(Cl)cc1**

Energy above the relaxed shape: 148.4 kcal/mol

atom	x (Å)	y (Å)	z (Å)	Fx (kcal/mol/Å)	Fy (kcal/mol/Å)	Fz (kcal/mol/Å)
C1	3.206	-1.531	-1.726	315.1	-73.6	-201.6
N2	2.280	-1.213	-1.029	-345.1	102.0	270.6
C3	0.875	-1.187	-1.540	76.3	4.6	-107.9
C4	2.274	-0.690	0.333	82.2	-76.1	-125.9
O5	3.280	-1.244	0.975	37.8	-60.3	40.5
C6	1.643	0.336	0.813	-32.9	13.1	163.4
C7	0.837	1.298	0.258	-17.7	63.5	-108.8
O8	0.977	1.591	-0.969	-9.2	-10.0	39.6
C9	-0.238	2.116	0.999	51.1	-3.5	-29.0
C10	-1.467	1.332	0.896	-3.4	31.2	-100.7
C11	-1.940	0.641	1.895	56.5	19.1	97.4
C12	-3.126	0.052	1.714	-1.4	-90.0	284.2
C13	-3.869	-0.034	0.755	-77.3	35.1	-278.3
Cl14	-5.236	-0.995	0.496	-20.5	-9.1	12.3
C15	-3.392	0.681	-0.572	92.4	-32.4	214.9
C16	-2.182	1.271	-0.445	7.3	22.5	45.0
H17	4.306	-1.483	-1.191	-61.9	-2.0	-26.6
H18	3.305	-0.834	-2.598	10.6	-0.2	0.4
H19	3.216	-2.518	-2.297	-8.8	8.2	24.1
H20	0.749	-2.110	-2.132	-3.2	4.3	8.5
H21	0.119	-1.064	-0.868	-33.2	4.6	50.9
H22	0.825	-0.338	-2.289	-4.3	-18.6	17.8
H23	3.462	-2.209	0.693	-17.6	57.5	10.6
H24	1.628	0.373	2.028	7.5	-6.0	-67.6
H25	0.113	2.231	2.004	-5.6	7.8	16.8
H26	-0.208	3.057	0.420	-10.4	-8.3	14.5
H27	-1.452	0.661	2.964	-22.1	-1.3	-54.2
H28	-3.593	-0.454	2.736	29.1	21.9	-56.9
H29	-4.033	0.583	-1.252	-102.4	-5.8	-139.9
H30	-1.806	1.926	-1.196	10.9	1.5	-14.1